Electron affinities of radicals, computed (gas phase, 298.15 K, ±1.8 kJ/mol)

radical,anion,electron affinity (kJ/mol)
C=CC1[N]CCN1,C=CC1[N-]CCN1,98